Computed bond dissociation enthalpies of CN=C(CC#N)C(N)=O (isolated molecules, 298.15 K, from a machine-learned potential, ±2 kJ/mol):

bond,radicals formed,bond dissociation enthalpy (kJ/mol)
C-N,[CH3] + [N]=C(CC#N)C(N)=O,322
C-C,CN=[C]C(N)=O + [CH2]C#N,351
C-H,[CH2]N=C(CC#N)C(N)=O + [H],359
C-H,CN=C([CH]C#N)C(N)=O + [H],362
C-C,CN=[C]CC#N + N[C]=O,368
C-N,CN=C([C]=O)CC#N + [NH2],435
C-C,[CH2]C(=NC)C(N)=O + [C]#N,450
N-H,CN=C(CC#N)C([NH])=O + [H],489